Computed electron affinities of radicals (isolated molecules, 298.15 K, from a machine-learned potential, ±1.9 kJ/mol)

radical,anion,electron affinity (kJ/mol)
[O]B(O)C1=NCCO1,[O-]B(O)C1=NCCO1,320
[O]CC1=NCCO1,[O-]CC1=NCCO1,204